# Conformers of C#Cc1onc(N)c1S(N)(=O)=O, computed (gas phase, atoms numbered as in the SMILES, hydrogens last, from a machine-learned potential, ±0.4 kJ/mol)

conformer: shape, energy above the lowest (kJ/mol)
1: N5-C6-N7-H14 149°; C6-C8-S9-N10 -81°; C8-S9-N10-H16 65°; hydrogen bond N7-H···O12 2.21 Å, 0.00
2: N5-C6-N7-H14 152°; C6-C8-S9-N10 -87°; C8-S9-N10-H16 -113°; hydrogen bond N7-H···O12 2.19 Å, 2.82
3: N5-C6-N7-H14 149°; C6-C8-S9-N10 49°; C8-S9-N10-H16 92°, 12.30